(AgBr)20 clusters by shape (±0.017 eV), computed:

shape                         neighbours per atom  length × width × height (Å)  energy above the lowest of the shapes tried (eV)
irregular                     3.5                  12.7 × 8.4 × 7.7             0.00
stack of 4 rings of 10 atoms  3.5                  9.2 × 8.7 × 8.2              2.75

Lowest (Å):
Br (2.10, -1.34, 6.87); Ag (-0.25, -0.44, 5.92); Ag (2.23, 0.33, 4.46); Br (0.60, 2.04, 5.51); Ag (1.43, -2.87, 5.06); Br (-2.35, -1.82, 5.47); Br (3.78, -0.90, 2.87); Br (0.71, -4.60, 3.45); Ag (2.00, -2.61, 2.07); Ag (-0.32, 2.08, 3.08); Ag (2.66, 0.59, 0.86); Br (1.66, 2.95, 1.46); Ag (-2.49, -0.10, 3.63); Br (-2.87, 1.97, 2.23); Ag (-1.18, -2.83, 3.17); Br (-0.03, -0.54, 1.75); Br (1.33, -3.58, -0.31); Br (-3.28, -2.58, 1.54); Ag (-1.19, -2.97, 0.00); Br (4.08, 0.02, -1.27); Ag (2.08, -1.57, -1.89); Ag (0.89, 4.13, -1.01); Ag (2.81, 1.39, -3.04); Br (2.88, 4.15, -2.55); Ag (-0.69, 1.92, 0.20); Br (-1.57, 4.44, -0.43); Ag (-2.74, -0.23, 0.46); Br (-3.84, 0.66, -1.73); Ag (-2.18, -1.10, -2.79); Br (0.07, 0.48, -1.98); Br (-2.29, -3.71, -2.38); Br (2.27, -2.92, -4.28); Ag (-0.01, -3.29, -3.31); Br (1.95, 1.56, -5.53); Ag (0.95, -0.73, -4.83); Ag (0.78, 3.49, -3.92); Ag (-2.26, 2.67, -2.25); Br (-1.68, 3.80, -4.60); Ag (-1.33, 1.32, -4.89); Br (-1.64, -1.09, -5.49)

* * *

(ZnS)12 clusters by shape (±1.7 kJ/mol):

| shape | neighbours per atom | length × width × height (Å) | energy above the lowest of the shapes tried (kJ/mol) |
| --- | --- | --- | --- |
| hollow cage | 3.0 | 6.4 × 6.3 × 6.3 | 0 |
| stack of 3 rings of 8 atoms | 3.3 | 5.9 × 5.9 × 5.0 | 341 |
| block of 2 × 2 × 6 atoms | 3.7 | 11.6 × 2.9 × 2.9 | 467 |
| stack of 2 rings of 12 atoms | 3.0 | 8.4 × 8.4 × 2.9 | 473 |
| stack of 4 rings of 6 atoms | 3.5 | 7.4 × 5.1 × 4.5 | 284 |

Lowest (Å):
atom,x,y,z
S,0.434,0.251,3.745
Zn,0.074,-1.752,2.664
Zn,2.224,0.087,2.302
S,2.257,-2.208,2.083
Zn,-0.912,1.599,2.604
S,-1.818,-2.665,1.943
Zn,-2.883,-0.829,1.041
S,-3.050,1.244,1.819
S,3.232,1.650,1.089
S,-0.425,3.489,1.378
Zn,1.420,2.849,0.321
Zn,2.079,-2.427,-0.119
Zn,2.912,0.836,-1.044
S,3.080,-1.238,-1.819
Zn,-1.387,-2.846,-0.313
S,0.458,-3.485,-1.372
S,-3.198,-1.649,-1.089
Zn,-2.044,2.433,0.121
S,-2.227,2.211,-2.081
Zn,-2.192,-0.083,-2.300
S,1.846,2.674,-1.938
Zn,-0.043,1.759,-2.660
Zn,0.941,-1.595,-2.600
S,-0.402,-0.245,-3.742

* * *

(ZnS)3 clusters by shape (from a machine-learned potential, ±0.4 kcal/mol):

shape,neighbours per atom,length × width × height (Å),energy above the lowest (kcal/mol)
chain,1.7,6.6 × 3.0 × 1.6,72.7
flat ring,2.0,4.1 × 4.0 × 0.0,0.0

Lowest (Å):
Zn 0.007 0.342 0.888
S 0.011 -1.300 2.291
Zn 0.013 0.320 3.720
S 0.005 2.390 0.200
Zn 0.009 2.783 2.324
S 0.014 2.355 4.441

* * *

KI clusters by size (errors not measured):

| units | neighbours per atom | mean bond (Å) | binding energy per unit, from single units (kJ/mol) |
| --- | --- | --- | --- |
| 2 | 2.0 | 3.25 | 82 |
| 3 | 2.7 | 3.35 | 97 |
| 4 | 3.0 | 3.35 | 126 |
| 5 | 3.4 | 3.43 | 125 |
| 6 | 3.3 | 3.38 | 137 |
| 8 | 3.5 | 3.39 | 143 |